## Heats of reaction, computed (gas phase, 298.15 K, from a machine-learned potential, ±0.6 kcal/mol)

reaction	type	heat of reaction (kcal/mol)	ΔG (kcal/mol)
CSCC=NCC1CC1 + hydrogen, [H][H] -> CCCCN=CCSC	opening of the three-membered ring with hydrogen	-35.7	-28.1
CSCC=NCC1CC1 + hydrogen peroxide, OO -> CS(=O)CC=NCC1CC1 + water, O	oxidation of the sulfur atom with hydrogen peroxide	-51.5	-49.9
CSCC=NCC1CC1 + hydrogen, [H][H] -> CSCCNCC1CC1	hydrogenation of the C=N bond	-19.0	-10.0
CSCC=NCC1CC1 + chlorine, ClCl -> CSC(Cl)C=NCC1CC1 + hydrogen chloride, Cl	chlorination of a saturated carbon	-26.8	-26.2
CSCC=NCC1CC1 + chlorine, ClCl -> CSCC=NCC1(Cl)CC1 + hydrogen chloride, Cl	chlorination of a saturated carbon	-30.1	-29.0
CSCC=NCC1CC1 + hydrogen, [H][H] -> CSCC=NCC(C)C	opening of the three-membered ring with hydrogen	-37.7	-29.6
CSCC=NCC1CC1 + methane, C -> CC=NCC1CC1 + dimethyl sulfide, CSC	exchange of groups with methane	4.4	2.2
CSCC=NCC1CC1 + methane, C -> C=NCC1CC1 + CCSC	exchange of groups with methane	9.9	7.5